# Conformers of C=CCOC(=O)/C=C\Br (computed, isolated molecules, atoms numbered as in the SMILES, hydrogens last, ±0.4 kJ/mol)

conformer  shape                                                                  ΔE (kJ/mol)
1          C1-C2-C3-O4 117°; C2-C3-O4-C5 79°; C3-O4-C5-O6 -1°; O4-C5-C7-C8 -179°  0.00
2          C1-C2-C3-O4 123°; C2-C3-O4-C5 178°; C3-O4-C5-O6 0°; O4-C5-C7-C8 -179°  0.63
3          C1-C2-C3-O4 1°; C2-C3-O4-C5 180°; C3-O4-C5-O6 0°; O4-C5-C7-C8 -180°    0.97
4          C1-C2-C3-O4 3°; C2-C3-O4-C5 -174°; C3-O4-C5-O6 1°; O4-C5-C7-C8 16°     3.11